# Calculated bond strengths (gas phase, 298.15 K, some bonds left out, machine-learned potential, ±0.4 kcal/mol)

## NCC=CCOO

bond: radicals formed, bond dissociation enthalpy (kcal/mol)
O-O: NCC=CC[O] + [OH] (hydroxyl radical), 47.0
C-O: [CH2]C=CCN + [O]O, 57.7
C-N: [NH2] (amino radical) + [CH2]C=CCOO, 73.2
C-H: N[CH]C=CCOO + [H] (hydrogen atom), 79.7
O-H: NCC=CCO[O] + [H] (hydrogen atom), 88.0
C-C: [CH2]N + [CH]=CCOO, 96.6
N-H: [NH]CC=CCOO + [H] (hydrogen atom), 101.5
C-H: NC[C]=CCOO + [H] (hydrogen atom), 107.3
C-H: NCC=[C]COO + [H] (hydrogen atom), 107.6

## O=CC=CCOO

O-O: [O]CC=CC=O + [OH] (hydroxyl radical), 44.1
C-O: [CH2]C=CC=O + [O]O, 51.6
O-H: [O]OCC=CC=O + [H] (hydrogen atom), 86.5
C-H: O=[C]C=CCOO + [H] (hydrogen atom), 90.3
C-C: [CH]=O (formyl radical) + [CH]=CCOO, 97.2
C-H: O=CC=[C]COO + [H] (hydrogen atom), 110.0
C-H: O=C[C]=CCOO + [H] (hydrogen atom), 110.1

## OC=CCOO

O-O: [O]CC=CO + [OH] (hydroxyl radical), 42.9
C-O: [CH2]C=CO + [O]O, 56.0
O-H: [O]C=CCOO + [H] (hydrogen atom), 84.8
O-H: [O]OCC=CO + [H] (hydrogen atom), 84.9
C-H: O[C]=CCOO + [H] (hydrogen atom), 110.1
C-O: [OH] (hydroxyl radical) + [CH]=CCOO, 112.1
C-H: OC=[C]COO + [H] (hydrogen atom), 112.8

## OCCC=CCOO

O-O: [O]CC=CCCO + [OH] (hydroxyl radical), 45.3
C-O: [CH2]C=CCCO + [O]O, 56.0
C-C: [CH2]O + [CH2]C=CCOO, 73.4
O-H: [O]OCC=CCCO + [H] (hydrogen atom), 85.8
C-H: OC[CH]C=CCOO + [H] (hydrogen atom), 88.7
C-O: [OH] (hydroxyl radical) + [CH2]CC=CCOO, 95.8
C-H: O[CH]CC=CCOO + [H] (hydrogen atom), 95.8
C-C: [CH2]CO + [CH]=CCOO, 103.3
O-H: [O]CCC=CCOO + [H] (hydrogen atom), 106.2
C-H: OCC[C]=CCOO + [H] (hydrogen atom), 107.2
C-H: OCCC=[C]COO + [H] (hydrogen atom), 108.7

## OOCC=CBr

O-O: [OH] (hydroxyl radical) + [O]CC=CBr, 44.2
C-O: [O]O + [CH2]C=CBr, 53.4
C-Br: [CH]=CCOO + [Br] (bromine atom), 80.5
O-H: [O]OCC=CBr + [H] (hydrogen atom), 86.2
C-H: OOC[C]=CBr + [H] (hydrogen atom), 107.1
C-H: OOCC=[C]Br + [H] (hydrogen atom), 108.5

## OOCC=CC(F)F

O-O: [OH] (hydroxyl radical) + [O]CC=CC(F)F, 43.9
C-O: [O]O + [CH2]C=CC(F)F, 54.5
O-H: [O]OCC=CC(F)F + [H] (hydrogen atom), 86.2
C-H: OOCC=C[C](F)F + [H] (hydrogen atom), 90.0
C-F: OOCC=C[CH]F + [F] (fluorine atom), 104.4
C-C: [CH]=CCOO + F[CH]F, 104.9
C-H: OOC[C]=CC(F)F + [H] (hydrogen atom), 110.1
C-H: OOCC=[C]C(F)F + [H] (hydrogen atom), 112.7

## OOCC=CC1CCC1

O-O: [OH] (hydroxyl radical) + [O]CC=CC1CCC1, 44.8
C-O: [O]O + [CH2]C=CC1CCC1, 55.1
C-H: OOCC=C[C]1CCC1 + [H] (hydrogen atom), 84.5
O-H: [O]OCC=CC1CCC1 + [H] (hydrogen atom), 85.9
C-H: OOCC=CC1C[CH]C1 + [H] (hydrogen atom), 100.4
C-H: OOCC=CC1[CH]CC1 + [H] (hydrogen atom), 100.7
C-C: [CH]=CCOO + [CH]1CCC1, 103.1
C-H: OOCC=[C]C1CCC1 + [H] (hydrogen atom), 108.7
C-H: OOC[C]=CC1CCC1 + [H] (hydrogen atom), 109.8

## OOCC=CC1CO1

O-O: [OH] (hydroxyl radical) + [O]CC=CC1CO1, 44.1
C-O: [O]O + [CH2]C=CC1CO1, 53.8
O-H: [O]OCC=CC1CO1 + [H] (hydrogen atom), 85.9
C-H: OOCC=C[C]1CO1 + [H] (hydrogen atom), 92.6
C-H: OOCC=CC1[CH]O1 + [H] (hydrogen atom), 104.2
C-H: OOCC=[C]C1CO1 + [H] (hydrogen atom), 107.0
C-C: [CH]=CCOO + [CH]1CO1, 108.0
C-H: OOC[C]=CC1CO1 + [H] (hydrogen atom), 109.3